Enthalpies of isomers of C10H12FNO, computed (gas phase, 298.15 K, machine-learned potential, ±1 kJ/mol)

| isomer | ΔH relative to the lowest isomer listed (kJ/mol) |
| --- | --- |
| Nc1ccc(/C=C\OCCF)cc1 | 1 |
| Nc1ccc(/C=C/OCCF)cc1 | 0 |